## Conformers (calculated, isolated molecules, atoms numbered as in the SMILES, hydrogens last, ±0.1 kcal/mol)

### COCBC[S@](C)=O

conformer: shape | energy above the lowest (kcal/mol)
- 1: C1-O2-C3-B4 177°; O2-C3-B4-C5 174°; C3-B4-C5-S6 -2°; B4-C5-S6-C7 171° | 0.00
- 2: C1-O2-C3-B4 179°; O2-C3-B4-C5 -6°; C3-B4-C5-S6 -73°; B4-C5-S6-C7 -61° | 0.15
- 3: C1-O2-C3-B4 176°; O2-C3-B4-C5 173°; C3-B4-C5-S6 112°; B4-C5-S6-C7 81° | 0.38
- 4: C1-O2-C3-B4 -174°; O2-C3-B4-C5 -173°; C3-B4-C5-S6 -120°; B4-C5-S6-C7 166° | 0.48

### N#CC(N)(N)Cc1ccc(N)cc1

- 1: C2-C3-N4-H14 -55°; C2-C3-N5-H16 54°; C2-C3-C6-C7 66°; C3-C6-C7-C8 -85°; C9-C10-N11-H22 26° | 0.00
- 2: C2-C3-N4-H14 61°; C2-C3-N5-H16 -64°; C2-C3-C6-C7 66°; C3-C6-C7-C8 -84°; C9-C10-N11-H22 -156° | 0.27
- 3: C2-C3-N4-H14 -62°; C2-C3-N5-H16 -179°; C2-C3-C6-C7 -180°; C3-C6-C7-C8 -90°; C9-C10-N11-H22 -27° | 1.22
- 4: C2-C3-N4-H14 55°; C2-C3-N5-H16 -62°; C2-C3-C6-C7 64°; C3-C6-C7-C8 94°; C9-C10-N11-H22 26° | 1.52
- 5: C2-C3-N4-H14 172°; C2-C3-N5-H16 -174°; C2-C3-C6-C7 180°; C3-C6-C7-C8 -89°; C9-C10-N11-H22 -157° | 1.62